## Conformers of CN(/C=N/O)[C@@]1(N)CC[C@H](CN)C[C@H]([C@@H](O)c2nccs2)S1, calculated (isolated molecules, atoms numbered as in the SMILES, hydrogens last, machine-learned potential, ±0.4 kJ/mol)

| conformer | shape | relative energy (kJ/mol) |
| --- | --- | --- |
| 1 | C1-N2-C3-N4 -6°; C3-N4-O5-H27 -179°; C1-N2-C6-N7 166°; N2-C6-N7-H28 -63°; C9-C10-C11-N12 174° | 0.0 |
| 2 | C1-N2-C3-N4 -7°; C3-N4-O5-H27 -177°; C1-N2-C6-N7 53°; N2-C6-N7-H28 68°; C9-C10-C11-N12 -59°; hydrogen bond O16-H···N7 1.89 Å | 1.6 |
| 3 | C1-N2-C3-N4 -4°; C3-N4-O5-H27 179°; C1-N2-C6-N7 -88°; N2-C6-N7-H28 -55°; C9-C10-C11-N12 175° | 7.5 |
| 4 | C1-N2-C3-N4 -153°; C3-N4-O5-H27 -180°; C1-N2-C6-N7 -35°; N2-C6-N7-H28 -67°; C9-C10-C11-N12 174°; hydrogen bond O16-H···N18 2.09 Å | 11.1 |
| 5 | C1-N2-C3-N4 4°; C3-N4-O5-H27 180°; C1-N2-C6-N7 52°; N2-C6-N7-H28 -180°; C9-C10-C11-N12 65° | 12.7 |